# Bond dissociation enthalpy by substituent, computed (gas phase, 298.15 K, ±0.5 kcal/mol)

{"substituent": "cyano", "molecule": "C=CCC(C#N)OC(C)=O", "product": "C=CCC(C#N)O[C]=O + [CH3]", "bond_dissociation_enthalpy_kcal_per_mol": 96.3}
{"substituent": "ethyl", "molecule": "C=CCC(CC)OC(C)=O", "product": "C=CCC(CC)O[C]=O + [CH3]", "bond_dissociation_enthalpy_kcal_per_mol": 93.9}
{"substituent": "methyl", "molecule": "C=CCC(C)OC(C)=O", "product": "C=CCC(C)O[C]=O + [CH3]", "bond_dissociation_enthalpy_kcal_per_mol": 93.8}
{"substituent": "vinyl", "molecule": "C=CCC(C=C)OC(C)=O", "product": "C=CCC(C=C)O[C]=O + [CH3]", "bond_dissociation_enthalpy_kcal_per_mol": 94.1}
{"substituent": "4-aminophenyl", "molecule": "C=CCC(OC(C)=O)c1ccc(N)cc1", "product": "C=CCC(O[C]=O)c1ccc(N)cc1 + [CH3]", "bond_dissociation_enthalpy_kcal_per_mol": 93.3}
{"substituent": "fluoro", "molecule": "C=CCC(F)OC(C)=O", "product": "C=CCC(F)O[C]=O + [CH3]", "bond_dissociation_enthalpy_kcal_per_mol": 95.4}
{"substituent": "H", "molecule": "C=CCCOC(C)=O", "product": "C=CCCO[C]=O + [CH3]", "bond_dissociation_enthalpy_kcal_per_mol": 94.4}

{"substituent": "fluoro", "molecule": "O=C1CC(C2CC2)CCN1F", "product": "O=C1[CH]C(C2CC2)CCN1F + [H]", "bond_dissociation_enthalpy_kcal_per_mol": 95.0}
{"substituent": "ethynyl", "molecule": "C#CN1CCC(C2CC2)CC1=O", "product": "C#CN1CCC(C2CC2)[CH]C1=O + [H]", "bond_dissociation_enthalpy_kcal_per_mol": 93.4}
{"substituent": "methyl", "molecule": "CN1CCC(C2CC2)CC1=O", "product": "CN1CCC(C2CC2)[CH]C1=O + [H]", "bond_dissociation_enthalpy_kcal_per_mol": 94.2}
{"substituent": "vinyl", "molecule": "C=CN1CCC(C2CC2)CC1=O", "product": "C=CN1CCC(C2CC2)[CH]C1=O + [H]", "bond_dissociation_enthalpy_kcal_per_mol": 93.5}
{"substituent": "benzyl", "molecule": "O=C1CC(C2CC2)CCN1Cc1ccccc1", "product": "O=C1[CH]C(C2CC2)CCN1Cc1ccccc1 + [H]", "bond_dissociation_enthalpy_kcal_per_mol": 94.1}
{"substituent": "cyclopropyl", "molecule": "O=C1CC(C2CC2)CCN1C1CC1", "product": "O=C1[CH]C(C2CC2)CCN1C1CC1 + [H]", "bond_dissociation_enthalpy_kcal_per_mol": 93.9}
{"substituent": "methylsulfonyl", "molecule": "CS(=O)(=O)N1CCC(C2CC2)CC1=O", "product": "CS(=O)(=O)N1CCC(C2CC2)[CH]C1=O + [H]", "bond_dissociation_enthalpy_kcal_per_mol": 93.0}
{"substituent": "dimethylamino", "molecule": "CN(C)N1CCC(C2CC2)CC1=O", "product": "CN(C)N1CCC(C2CC2)[CH]C1=O + [H]", "bond_dissociation_enthalpy_kcal_per_mol": 94.3}

{"substituent": "fluoro", "molecule": "FCNc1cccc(Cc2ccccc2)c1", "product": "FCNc1c[c]cc(Cc2ccccc2)c1 + [H]", "bond_dissociation_enthalpy_kcal_per_mol": 112.5}
{"substituent": "methoxy", "molecule": "COCNc1cccc(Cc2ccccc2)c1", "product": "COCNc1c[c]cc(Cc2ccccc2)c1 + [H]", "bond_dissociation_enthalpy_kcal_per_mol": 112.3}
{"substituent": "chloro", "molecule": "ClCNc1cccc(Cc2ccccc2)c1", "product": "ClCNc1c[c]cc(Cc2ccccc2)c1 + [H]", "bond_dissociation_enthalpy_kcal_per_mol": 112.6}
{"substituent": "vinyl", "molecule": "C=CCNc1cccc(Cc2ccccc2)c1", "product": "C=CCNc1c[c]cc(Cc2ccccc2)c1 + [H]", "bond_dissociation_enthalpy_kcal_per_mol": 112.2}
{"substituent": "cyano", "molecule": "N#CCNc1cccc(Cc2ccccc2)c1", "product": "N#CCNc1c[c]cc(Cc2ccccc2)c1 + [H]", "bond_dissociation_enthalpy_kcal_per_mol": 112.6}
{"substituent": "hydroxy", "molecule": "OCNc1cccc(Cc2ccccc2)c1", "product": "OCNc1c[c]cc(Cc2ccccc2)c1 + [H]", "bond_dissociation_enthalpy_kcal_per_mol": 112.4}
{"substituent": "ethynyl", "molecule": "C#CCNc1cccc(Cc2ccccc2)c1", "product": "C#CCNc1c[c]cc(Cc2ccccc2)c1 + [H]", "bond_dissociation_enthalpy_kcal_per_mol": 112.3}
{"substituent": "H", "molecule": "CNc1cccc(Cc2ccccc2)c1", "product": "CNc1c[c]cc(Cc2ccccc2)c1 + [H]", "bond_dissociation_enthalpy_kcal_per_mol": 112.3}